## Enthalpies of isomers (calculated, isolated molecules, 298.15 K)

### C6H12O3S (±0.8 kJ/mol)

isomer	relative enthalpy (kJ/mol)
CCCO/C=C\S(C)(=O)=O	14
CCCO/C=C/S(C)(=O)=O	0

### C16H14O2 (±1.2 kJ/mol)

isomer	relative enthalpy (kJ/mol)
C(=C\c1cccc([C@H]2CO2)c1)/Oc1ccccc1	3
C(=C/c1cccc([C@H]2CO2)c1)/Oc1ccccc1	0

### C8H12O3 (±2 kJ/mol)

isomer	relative enthalpy (kJ/mol)
CO/C=C/C(=O)OCC1CC1	147
CO[C@H]1C[C@H](C2CC2)OC1=O	106
OCCc1ccc(CCO)o1	73
C=C[C@H](CC=O)CC(=O)OC	64
O=CC[C@H](CC1CC1)C(=O)O	46
CC(=O)C[C@H]1CC[C@@H]1C(=O)O	0

### C4H10N2O4 (±1.9 kJ/mol)

isomer	relative enthalpy (kJ/mol)
COC[C@](N)(O)C[N+](=O)[O-]	43
N[C@](O)(CCO)C[N+](=O)[O-]	0